Proton affinities (computed, gas phase, 298.15 K, machine-learned potential, ±0.03 eV)

**CNc1nccn1C(=O)Oc1nc(NN)cn1C=NO**

ion formed: atom; proton affinity (eV)
- CNc1[nH+]ccn1C(=O)Oc1nc(NN)cn1C=NO: N; 9.993
- CNc1nccn1C(=O)Oc1[nH+]c(NN)cn1C=NO: N; 9.896
- CNc1nccn1C(=O)Oc1nc(N[NH3+])cn1C=NO: N; 9.346
- C[NH2+]c1nccn1C(=O)Oc1nc(NN)cn1C=NO: N; 9.311
- CNc1nccn1C(=O)Oc1nc([NH2+]N)cn1C=NO: N; 9.189
- CNc1nccn1C(=O)Oc1nc(NN)cn1C=[NH+]O: N; 9.106

**CNc1nccnc1C(=O)O**

- CNc1ncc[nH+]c1C(=O)O: N; 9.345
- CNc1[nH+]ccnc1C(=O)O: N; 9.298
- C[NH2+]c1nccnc1C(=O)O: N; 8.996
- CNc1nccnc1C(O)=[OH+]: O; 8.822